**Electron affinities of radicals, computed (gas phase, 298.15 K, ±3 kJ/mol)**

radical	anion	electron affinity (kJ/mol)
Nc1ccc(CC(=O)C[C](O)C=O)cc1	Nc1ccc(CC(=O)C[C-](O)C=O)cc1	171
NC(=O)[C](O)CC(=O)COC(F)(F)F	NC(=O)[C-](O)CC(=O)COC(F)(F)F	172
O=C(CBr)C[C](O)C(=O)O	O=C(CBr)C[C-](O)C(=O)O	179
[NH]c1ccc(C(O)CC(=O)Cc2ccco2)cc1	[NH-]c1ccc(C(O)CC(=O)Cc2ccco2)cc1	194
[NH]c1ccc(CC(=O)CC(O)C=O)cc1	[NH-]c1ccc(CC(=O)CC(O)C=O)cc1	198
[NH]c1ccc(CC(=O)CC(O)Br)cc1	[NH-]c1ccc(CC(=O)CC(O)Br)cc1	208
Nc1ccc([CH]C(=O)CC(O)C=O)cc1	Nc1ccc([CH-]C(=O)CC(O)C=O)cc1	224
Nc1ccc(C(O)CC(=O)[CH]c2ccco2)cc1	Nc1ccc(C(O)CC(=O)[CH-]c2ccco2)cc1	228
Nc1ccc(CC(=O)CC(O)[CH]C(=O)O)cc1	Nc1ccc(CC(=O)CC(O)[CH-]C(=O)O)cc1	233
[NH]c1ccc(CC(=O)CC(O)CC(=O)O)cc1	[NH-]c1ccc(CC(=O)CC(O)CC(=O)O)cc1	234
Nc1ccc(CC(=O)[CH]C(O)C=O)cc1	Nc1ccc(CC(=O)[CH-]C(O)C=O)cc1	235
NCCC(=O)[CH]C(O)Cc1ccccc1	NCCC(=O)[CH-]C(O)Cc1ccccc1	237
NCC(O)[CH]C(=O)Cc1ccc(Cl)cc1	NCC(O)[CH-]C(=O)Cc1ccc(Cl)cc1	239
Nc1ccc(C(O)[CH]C(=O)Cc2ccco2)cc1	Nc1ccc(C(O)[CH-]C(=O)Cc2ccco2)cc1	240
O=C([CH]C1CCC1)CC(O)C(F)F	O=C([CH-]C1CCC1)CC(O)C(F)F	243
O=C([CH]C1CCC1)CC(O)c1ccncc1	O=C([CH-]C1CCC1)CC(O)c1ccncc1	244
NC[CH]C(=O)CC(O)Cc1ccccc1	NC[CH-]C(=O)CC(O)Cc1ccccc1	246
O=C([CH]C(O)C(F)F)CC1CCC1	O=C([CH-]C(O)C(F)F)CC1CCC1	250
O=C([CH]C(O)c1ccncc1)CC1CCC1	O=C([CH-]C(O)c1ccncc1)CC1CCC1	256
Nc1ccc([CH]C(=O)CC(O)Br)cc1	Nc1ccc([CH-]C(=O)CC(O)Br)cc1	257
NCC(O)CC(=O)[CH]c1ccc(Cl)cc1	NCC(O)CC(=O)[CH-]c1ccc(Cl)cc1	261
Nc1ccc(C([O])CC(=O)Cc2ccco2)cc1	Nc1ccc(C([O-])CC(=O)Cc2ccco2)cc1	264
Nc1ccc([CH]C(=O)CC(O)CC(=O)O)cc1	Nc1ccc([CH-]C(=O)CC(O)CC(=O)O)cc1	267
O=C([CH]Br)CC(O)Oc1ccccc1	O=C([CH-]Br)CC(O)Oc1ccccc1	267
NCCC(=O)CC([O])Cc1ccccc1	NCCC(=O)CC([O-])Cc1ccccc1	268
Nc1ccc(CC(=O)[CH]C(O)CC(=O)O)cc1	Nc1ccc(CC(=O)[CH-]C(O)CC(=O)O)cc1	280
NC(=O)C(O)CC(=O)[CH]OC(F)(F)F	NC(=O)C(O)CC(=O)[CH-]OC(F)(F)F	285
O=C([CH]C(O)Oc1ccccc1)CBr	O=C([CH-]C(O)Oc1ccccc1)CBr	288
Nc1ccc(CC(=O)CC([O])C=O)cc1	Nc1ccc(CC(=O)CC([O-])C=O)cc1	289
[O]C(CC(=O)CC1CCC1)C(F)F	O=C(CC1CCC1)CC([O-])C(F)F	289
NCC([O])CC(=O)Cc1ccc(Cl)cc1	NCC([O-])CC(=O)Cc1ccc(Cl)cc1	290
NC(=O)C(O)[CH]C(=O)COC(F)(F)F	NC(=O)C(O)[CH-]C(=O)COC(F)(F)F	291
[O]C(CC(=O)CC1CCC1)c1ccncc1	O=C(CC1CCC1)CC([O-])c1ccncc1	291
O=C([CH]C(O)CCl)C[N+](=O)[O-]	O=C([CH-]C(O)CCl)C[N+](=O)[O-]	300
NC(=O)C([O])CC(=O)COC(F)(F)F	NC(=O)C([O-])CC(=O)COC(F)(F)F	322
[O]C(CCl)CC(=O)C[N+](=O)[O-]	O=C(CC([O-])CCl)C[N+](=O)[O-]	331
[O]C(CC(=O)CBr)Oc1ccccc1	O=C(CBr)CC([O-])Oc1ccccc1	338
[NH]C(=O)C(O)CC(=O)COC(F)(F)F	[NH-]C(=O)C(O)CC(=O)COC(F)(F)F	375
Nc1ccc(CC(=O)CC(O)CC([O])=O)cc1	Nc1ccc(CC(=O)CC(O)CC(=O)[O-])cc1	400
[O]C(=O)C(O)CC(=O)CBr	O=C(CBr)CC(O)C(=O)[O-]	420